Heats of reaction, calculated (gas phase, 298.15 K, ±3 kJ/mol)

reaction	type	reaction enthalpy (kJ/mol)
O=CCCC(=O)CO + [H][H] → O=CCCC(O)CO	hydrogenation of the C=O bond	-52
O=CCCC(=O)CO + C → CC=O + CCC(=O)CO	exchange of groups with methane	15
O=CCCC(=O)CO + CO → COC(O)CCC(=O)CO	addition of methanol to the carbonyl group	-51
O=CCCC(=O)CO + O → O=C(CO)CCC(O)O	hydration of the carbonyl group	-31
O=CCCC(=O)CO → O=CCCC(=O)C=O + [H][H]	loss of hydrogen from the alcohol	101
O=CCCC(=O)CO + CN → CN=CCCC(=O)CO + O	imine formation with methylamine	-22
O=CCCC(=O)CO + O → O=CCCC(O)(O)CO	hydration of the carbonyl group	-31
O=CCCC(=O)CO + C#N → N#CC(O)CCC(=O)CO	addition of hydrogen cyanide to the carbonyl group	-50
CSc1cc(OC(C)=O)cc(Br)n1 + ClCl → CSc1nc(Br)cc(OC(C)=O)c1Cl + Cl	chlorination of the aromatic ring	-114
CSc1cc(OC(C)=O)cc(Br)n1 + O[N+](=O)[O-] → CSc1cc(OC(C)=O)c([N+](=O)[O-])c(Br)n1 + O	nitration of the aromatic ring with nitric acid	-85
CSc1cc(OC(C)=O)cc(Br)n1 + C → CC + CSc1cc(OC=O)cc(Br)n1	exchange of groups with methane	45
CSc1cc(OC(C)=O)cc(Br)n1 + ClCl → CC(=O)Oc1cc(Br)nc(SCCl)c1 + Cl	chlorination of a saturated carbon	-108
CSc1cc(OC(C)=O)cc(Br)n1 + OO → CC(=O)Oc1cc(Br)nc(S(C)=O)c1 + O	oxidation of the sulfur atom with hydrogen peroxide	-203
CSc1cc(OC(C)=O)cc(Br)n1 + O → CC(=O)O + CSc1cc(O)cc(Br)n1	hydrolysis of the C(=O)-O bond	-17
CSc1cc(OC(C)=O)cc(Br)n1 + ClCl → CSc1cc(OC(=O)CCl)cc(Br)n1 + Cl	chlorination of a saturated carbon	-93
CSc1cc(OC(C)=O)cc(Br)n1 + O[N+](=O)[O-] → CSc1nc(Br)cc(OC(C)=O)c1[N+](=O)[O-] + O	nitration of the aromatic ring with nitric acid	-92
N#Cc1ccc(CC(Cl)N=O)cc1 + ClCl → N#Cc1ccc(CC(Cl)N=O)cc1Cl + Cl	chlorination of the aromatic ring	-114
N#Cc1ccc(CC(Cl)N=O)cc1 → N#Cc1ccc(C=CN=O)cc1 + Cl	loss of hydrogen chloride	34
N#Cc1ccc(CC(Cl)N=O)cc1 + O[N+](=O)[O-] → N#Cc1ccc(CC(Cl)N=O)c([N+](=O)[O-])c1 + O	nitration of the aromatic ring with nitric acid	-102
N#Cc1ccc(CC(Cl)N=O)cc1 + O[N+](=O)[O-] → N#Cc1ccc(CC(Cl)N=O)cc1[N+](=O)[O-] + O	nitration of the aromatic ring with nitric acid	-97
N#Cc1ccc(CC(Cl)N=O)cc1 + C → C#N + Cc1ccc(CC(Cl)N=O)cc1	exchange of groups with methane	36
N#Cc1ccc(CC(Cl)N=O)cc1 + ClCl → N#Cc1ccc(CC(Cl)(Cl)N=O)cc1 + Cl	chlorination of a saturated carbon	-109
N#Cc1ccc(CC(Cl)N=O)cc1 + O → N#Cc1ccc(CC(O)N=O)cc1 + Cl	exchange of chlorine for hydroxyl	-8
N#Cc1ccc(CC(Cl)N=O)cc1 + C → CC(Cl)N=O + Cc1ccc(C#N)cc1	exchange of groups with methane	8
C=Cc1cc(-c2ccccc2)no1 + C=CC=C → C1=CCC(c2cc(-c3ccccc3)no2)CC1	Diels-Alder reaction with 1,3-butadiene	-159
C=Cc1cc(-c2ccccc2)no1 + O[N+](=O)[O-] → C=Cc1cc(-c2cccc([N+](=O)[O-])c2)no1 + O	nitration of the aromatic ring with nitric acid	-127
C=Cc1cc(-c2ccccc2)no1 + O → OCCc1cc(-c2ccccc2)no1	addition of water to the C=C bond	-31
C=Cc1cc(-c2ccccc2)no1 + C → C=C + Cc1cc(-c2ccccc2)no1	exchange of groups with methane	26
C=Cc1cc(-c2ccccc2)no1 + Br → BrCCc1cc(-c2ccccc2)no1	addition of hydrogen bromide to the C=C bond	-60
C=Cc1cc(-c2ccccc2)no1 + Cl → CC(Cl)c1cc(-c2ccccc2)no1	addition of hydrogen chloride to the C=C bond	-52
C=Cc1cc(-c2ccccc2)no1 + ClCl → C=Cc1cc(-c2ccc(Cl)cc2)no1 + Cl	chlorination of the aromatic ring	-123
C=Cc1cc(-c2ccccc2)no1 + Br → CC(Br)c1cc(-c2ccccc2)no1	addition of hydrogen bromide to the C=C bond	-60
Oc1cccnc1C1CC1 + [H][H] → CC(C)c1ncccc1O	opening of the three-membered ring with hydrogen	-149
Oc1cccnc1C1CC1 + O[N+](=O)[O-] → O=[N+]([O-])c1cnc(C2CC2)c(O)c1 + O	nitration of the aromatic ring with nitric acid	-119
Oc1cccnc1C1CC1 + ClCl → Oc1cccnc1C1(Cl)CC1 + Cl	chlorination of a saturated carbon	-121
Oc1cccnc1C1CC1 + O[N+](=O)[O-] → O=[N+]([O-])c1ccnc(C2CC2)c1O + O	nitration of the aromatic ring with nitric acid	-134
Oc1cccnc1C1CC1 + ClCl → Oc1ccc(Cl)nc1C1CC1 + Cl	chlorination of the aromatic ring	-128
Oc1cccnc1C1CC1 + ClCl → Oc1cc(Cl)cnc1C1CC1 + Cl	chlorination of the aromatic ring	-119
Oc1cccnc1C1CC1 + ClCl → Oc1cccnc1C1CC1Cl + Cl	chlorination of a saturated carbon	-118
Oc1cccnc1C1CC1 + [H][H] → CCCc1ncccc1O	opening of the three-membered ring with hydrogen	-146
CC(=O)CNC(=O)NC=O + C#N → CC(O)(C#N)CNC(=O)NC=O	addition of hydrogen cyanide to the carbonyl group	-54
CC(=O)CNC(=O)NC=O + C → CC + O=CCNC(=O)NC=O	exchange of groups with methane	44
CC(=O)CNC(=O)NC=O + NO → CC(CNC(=O)NC=O)=NO + O	oxime formation	-46
CC(=O)CNC(=O)NC=O + OO → CC(=O)CNC(=O)NC(=O)O + O	oxidation of the C(=O)-H group with hydrogen peroxide	-353
CC(=O)CNC(=O)NC=O + [H][H] → CC(O)CNC(=O)NC=O	hydrogenation of the C=O bond	-53
CC(=O)CNC(=O)NC=O + ClCl → CC(=O)C(Cl)NC(=O)NC=O + Cl	chlorination of a saturated carbon	-120
CC(=O)CNC(=O)NC=O + C → CC=O + CCNC(=O)NC=O	exchange of groups with methane	34
CC(=O)CNC(=O)NC=O + O → CC(=O)CN + O=CNC(=O)O	hydrolysis of the C(=O)-N bond	33